Calculated bond dissociation enthalpies (gas phase, 298.15 K, some bonds left out, from a machine-learned potential, ±0.5 kcal/mol)

CS(=O)(=O)c1ccc(CCO)o1:

| bond | radicals formed | bond dissociation enthalpy (kcal/mol) |
| --- | --- | --- |
| C-H | CS(=O)(=O)c1[c]cc(CCO)o1 + hydrogen atom, [H] | 121.7 |
| C-H | CS(=O)(=O)c1c[c]c(CCO)o1 + hydrogen atom, [H] | 120.4 |
| C-C | CS(=O)(=O)c1cc[c]o1 + [CH2]CO | 114.2 |
| O-H | CS(=O)(=O)c1ccc(CC[O])o1 + hydrogen atom, [H] | 106.3 |
| C-H | [CH2]S(=O)(=O)c1ccc(CCO)o1 + hydrogen atom, [H] | 104.0 |
| C-O | [CH2]Cc1ccc(S(C)(=O)=O)o1 + hydroxyl radical, [OH] | 95.7 |
| C-H | CS(=O)(=O)c1ccc(C[CH]O)o1 + hydrogen atom, [H] | 95.5 |
| C-H | CS(=O)(=O)c1ccc([CH]CO)o1 + hydrogen atom, [H] | 87.2 |
| C-S | C[S](=O)=O + OCCc1cc[c]o1 | 86.8 |
| C-S | methyl radical, [CH3] + O=[S](=O)c1ccc(CCO)o1 | 73.3 |
| C-C | [CH2]c1ccc(S(C)(=O)=O)o1 + [CH2]O | 72.7 |

CS(=O)(=O)c1ccc(Cc2ccccc2)o1:

| bond | radicals formed | bond dissociation enthalpy (kcal/mol) |
| --- | --- | --- |
| C-H | CS(=O)(=O)c1[c]cc(Cc2ccccc2)o1 + hydrogen atom, [H] | 121.4 |
| C-H | CS(=O)(=O)c1c[c]c(Cc2ccccc2)o1 + hydrogen atom, [H] | 120.8 |
| C-H | CS(=O)(=O)c1ccc(Cc2cc[c]cc2)o1 + hydrogen atom, [H] | 113.1 |
| C-H | CS(=O)(=O)c1ccc(Cc2[c]cccc2)o1 + hydrogen atom, [H] | 113.0 |
| C-H | CS(=O)(=O)c1ccc(Cc2c[c]ccc2)o1 + hydrogen atom, [H] | 112.9 |
| C-H | [CH2]S(=O)(=O)c1ccc(Cc2ccccc2)o1 + hydrogen atom, [H] | 103.9 |
| C-C | CS(=O)(=O)c1cc[c]o1 + benzyl radical, [CH2]c1ccccc1 | 101.3 |
| C-C | [CH2]c1ccc(S(C)(=O)=O)o1 + phenyl radical, [c]1ccccc1 | 88.2 |
| C-S | C[S](=O)=O + [c]1ccc(Cc2ccccc2)o1 | 87.1 |
| C-H | CS(=O)(=O)c1ccc([CH]c2ccccc2)o1 + hydrogen atom, [H] | 80.5 |
| C-S | methyl radical, [CH3] + O=[S](=O)c1ccc(Cc2ccccc2)o1 | 72.9 |

CS(=O)(=O)c1ccc(N)o1:

| bond | radicals formed | bond dissociation enthalpy (kcal/mol) |
| --- | --- | --- |
| C-H | CS(=O)(=O)c1[c]cc(N)o1 + hydrogen atom, [H] | 121.3 |
| C-H | CS(=O)(=O)c1c[c]c(N)o1 + hydrogen atom, [H] | 121.0 |
| C-N | CS(=O)(=O)c1cc[c]o1 + amino radical, [NH2] | 113.5 |
| C-H | [CH2]S(=O)(=O)c1ccc(N)o1 + hydrogen atom, [H] | 103.4 |
| C-S | C[S](=O)=O + Nc1cc[c]o1 | 89.2 |
| N-H | CS(=O)(=O)c1ccc([NH])o1 + hydrogen atom, [H] | 81.8 |
| C-S | methyl radical, [CH3] + Nc1ccc([S](=O)=O)o1 | 72.5 |

CS(=O)(=O)c1ccc(OS(=O)(=O)O)o1:

| bond | radicals formed | bond dissociation enthalpy (kcal/mol) |
| --- | --- | --- |
| C-H | CS(=O)(=O)c1c[c]c(OS(=O)(=O)O)o1 + hydrogen atom, [H] | 122.4 |
| C-H | CS(=O)(=O)c1[c]cc(OS(=O)(=O)O)o1 + hydrogen atom, [H] | 122.0 |
| C-O | CS(=O)(=O)c1cc[c]o1 + [O]S(=O)(=O)O | 106.5 |
| C-H | [CH2]S(=O)(=O)c1ccc(OS(=O)(=O)O)o1 + hydrogen atom, [H] | 104.1 |
| O-S | CS(=O)(=O)c1ccc(O[S](=O)=O)o1 + hydroxyl radical, [OH] | 92.8 |
| C-S | C[S](=O)=O + O=S(=O)(O)Oc1cc[c]o1 | 87.3 |
| C-S | methyl radical, [CH3] + O=[S](=O)c1ccc(OS(=O)(=O)O)o1 | 74.0 |
| O-S | CS(=O)(=O)c1ccc([O])o1 + O=[S](=O)O | 40.6 |

CS(=O)(=O)c1ccc([N+](=O)[O-])o1:

| bond | radicals formed | bond dissociation enthalpy (kcal/mol) |
| --- | --- | --- |
| C-H | CS(=O)(=O)c1c[c]c([N+](=O)[O-])o1 + hydrogen atom, [H] | 122.4 |
| C-H | CS(=O)(=O)c1[c]cc([N+](=O)[O-])o1 + hydrogen atom, [H] | 122.3 |
| C-H | [CH2]S(=O)(=O)c1ccc([N+](=O)[O-])o1 + hydrogen atom, [H] | 104.5 |
| C-S | C[S](=O)=O + O=[N+]([O-])c1cc[c]o1 | 84.5 |
| C-S | methyl radical, [CH3] + O=[N+]([O-])c1ccc([S](=O)=O)o1 | 74.5 |
| C-N | CS(=O)(=O)c1cc[c]o1 + O=[N+][O-] | 73.0 |

2-methylsulfonylfuran, CS(=O)(=O)c1ccco1:

| bond | radicals formed | bond dissociation enthalpy (kcal/mol) |
| --- | --- | --- |
| C-H | CS(=O)(=O)c1[c]cco1 + hydrogen atom, [H] | 121.8 |
| C-H | CS(=O)(=O)c1c[c]co1 + hydrogen atom, [H] | 120.4 |
| C-H | CS(=O)(=O)c1cc[c]o1 + hydrogen atom, [H] | 120.2 |
| C-H | [CH2]S(=O)(=O)c1ccco1 + hydrogen atom, [H] | 104.2 |
| C-S | C[S](=O)=O + [c]1ccco1 | 86.3 |
| C-S | methyl radical, [CH3] + O=[S](=O)c1ccco1 | 73.3 |

CS(=O)c1ccc(-c2ccc([N+](=O)[O-])cc2)o1:

| bond | radicals formed | bond dissociation enthalpy (kcal/mol) |
| --- | --- | --- |
| C-C | CS(=O)c1cc[c]o1 + O=[N+]([O-])c1cc[c]cc1 | 128.3 |
| C-H | CS(=O)c1[c]cc(-c2ccc([N+](=O)[O-])cc2)o1 + hydrogen atom, [H] | 121.2 |
| C-H | CS(=O)c1c[c]c(-c2ccc([N+](=O)[O-])cc2)o1 + hydrogen atom, [H] | 119.6 |
| C-H | CS(=O)c1ccc(-c2c[c]c([N+](=O)[O-])cc2)o1 + hydrogen atom, [H] | 115.8 |
| C-H | CS(=O)c1ccc(-c2[c]cc([N+](=O)[O-])cc2)o1 + hydrogen atom, [H] | 113.6 |
| C-H | [CH2]S(=O)c1ccc(-c2ccc([N+](=O)[O-])cc2)o1 + hydrogen atom, [H] | 102.8 |
| C-N | CS(=O)c1ccc(-c2cc[c]cc2)o1 + O=[N+][O-] | 73.8 |
| C-S | C[S]=O + O=[N+]([O-])c1ccc(-c2cc[c]o2)cc1 | 69.7 |
| C-S | methyl radical, [CH3] + O=[S]c1ccc(-c2ccc([N+](=O)[O-])cc2)o1 | 50.8 |

CS(=O)c1ccc(C2CC2)o1:

| bond | radicals formed | bond dissociation enthalpy (kcal/mol) |
| --- | --- | --- |
| C-C | CS(=O)c1cc[c]o1 + [CH]1CC1 | 122.6 |
| C-H | CS(=O)c1[c]cc(C2CC2)o1 + hydrogen atom, [H] | 120.4 |
| C-H | CS(=O)c1c[c]c(C2CC2)o1 + hydrogen atom, [H] | 120.3 |
| C-H | CS(=O)c1ccc(C2[CH]C2)o1 + hydrogen atom, [H] | 108.9 |
| C-H | [CH2]S(=O)c1ccc(C2CC2)o1 + hydrogen atom, [H] | 102.3 |
| C-H | CS(=O)c1ccc([C]2CC2)o1 + hydrogen atom, [H] | 96.2 |
| C-S | C[S]=O + [c]1ccc(C2CC2)o1 | 70.6 |
| C-S | methyl radical, [CH3] + O=[S]c1ccc(C2CC2)o1 | 50.7 |